## Tautomeric equilibria, computed (gas phase, 298.15 K, ±0.016 eV)

tautomer A: tautomer B | ΔH (A to B) (eV) | ΔG (A to B) (eV)
- N#Cc1cc(Cl)[nH]n1: N#Cc1cc(Cl)n[nH]1 | -0.009 | -0.010
- N#Cc1cc(F)n[nH]1: N#Cc1cc(F)[nH]n1 | 0.107 | 0.108
- N#CC1=NN=C(S)C1: N#Cc1cc(S)n[nH]1 | -0.810 | -0.817
- N#Cc1cc(=S)[nH][nH]1: N#Cc1cc(S)n[nH]1 | -0.634 | -0.660
- N#Cc1cc(S)[nH]n1: N#Cc1cc(S)n[nH]1 | 0.040 | 0.034
- N#CC1=NNC(=S)C1: N#Cc1cc(S)n[nH]1 | -0.423 | -0.440
- N=C(O)c1cc(-c2ccccc2)n[nH]1: NC(=O)c1cc(-c2ccccc2)n[nH]1 | -0.540 | -0.591
- NC(=O)c1cc(-c2ccccc2)[nH]n1: NC(=O)c1cc(-c2ccccc2)n[nH]1 | 0.024 | 0.002
- N=C(O)C1C=C(c2ccccc2)N=N1: NC(=O)c1cc(-c2ccccc2)n[nH]1 | -1.813 | -1.856
- NC(=O)C1C=C(c2ccccc2)N=N1: NC(=O)c1cc(-c2ccccc2)n[nH]1 | -1.212 | -1.245